## Torsional profiles (calculated, gas phase, the rest relaxed at each angle, atoms numbered as in the SMILES, hydrogens last, ±0.004 eV)

### NC(=O)[C@@H]1C=CC2=CC=C[C@@H]21

| N1-C2-C4-C5 angle (degrees) | torsional energy (eV) |
| --- | --- |
| 0 | 0.049 |
| 30 | 0.006 |
| 60 | 0.000 |
| 90 | 0.000 |
| 120 | 0.035 |
| 150 | 0.104 |
| 180 | 0.147 |
| 210 | 0.127 |
| 240 | 0.135 |
| 270 | 0.136 |
| 300 | 0.162 |
| 330 | 0.116 |

### CCCC(C)C

| C2-C3-C4-C5 angle (degrees) | torsional energy (eV) |
| --- | --- |
| 0 | 0.217 |
| 30 | 0.091 |
| 60 | 0.000 |
| 90 | 0.049 |
| 120 | 0.117 |
| 150 | 0.038 |
| 180 | 0.002 |
| 210 | 0.038 |
| 240 | 0.117 |
| 270 | 0.049 |
| 300 | 0.000 |
| 330 | 0.091 |

### C#CCOC

| C2-C3-O4-C5 angle (degrees) | torsional energy (eV) |
| --- | --- |
| 0 | 0.174 |
| 30 | 0.100 |
| 60 | 0.000 |
| 90 | 0.046 |
| 120 | 0.131 |
| 150 | 0.093 |
| 180 | 0.044 |
| 210 | 0.093 |
| 240 | 0.131 |
| 270 | 0.046 |
| 300 | 0.000 |
| 330 | 0.100 |